# Calculated geometry and vibrations of O=S1(=O)CCC=C1c1cccs1, C8H8O2S2 (gas phase, Å, at the energy minimum)

20
O=S1(=O)CCC=C1c1cccs1 C8H8O2S2
O -1.1582 -0.5790 -2.1148
S -0.3001 -1.2245 -1.1646
O -0.7775 -2.3798 -0.4628
C 1.2973 -1.5702 -1.8863
C 2.3234 -1.1891 -0.8206
C 1.6747 -0.1682 0.0761
C 0.3427 -0.0602 0.0110
C -0.5653 0.7578 0.7890
C -1.8820 1.0441 0.5226
C -2.4659 1.8847 1.5050
C -1.5885 2.2201 2.4962
S -0.0503 1.5120 2.2525
H 1.3082 -2.6184 -2.1708
H 1.3755 -0.9369 -2.7665
H 2.6180 -2.0601 -0.2326
H 3.2252 -0.7888 -1.2805
H 2.2699 0.4192 0.7630
H -2.3937 0.6727 -0.3519
H -3.4887 2.2250 1.4764
H -1.7644 2.8394 3.3594

Harmonic vibrations (cm^-1): 27, 70, 114, 126, 226, 237, 254, 304, 346, 440, 474, 505, 567, 596, 613, 636, 679, 714, 737, 762, 807, 852, 867, 872, 926, 930, 939, 1002, 1052, 1074, 1101, 1145, 1167, 1207, 1252, 1274, 1285, 1310, 1342, 1372, 1389, 1462, 1470, 1493, 1558, 1680, 3053, 3093, 3104, 3166, 3185, 3222, 3234, 3255
Zero-point energy: 4.002 eV
Entropy at 298.15 K (vibrations below 60 cm^-1 counted as 60): 429.7 J/(mol K)
Rotational constants (GHz): 1.538, 0.533, 0.434